Calculated acidities (gas phase, 298.15 K, ±2 kJ/mol):

**CC(=O)COc1cccc(-c2ccccc2)c1**

{"ion_formed": "CC(=O)[CH-]Oc1cccc(-c2ccccc2)c1", "atom": "C", "deprotonation_enthalpy_kj_per_mol": 1486}
{"ion_formed": "[CH2-]C(=O)COc1cccc(-c2ccccc2)c1", "atom": "C", "deprotonation_enthalpy_kj_per_mol": 1492}

**CC(=O)COc1cccc(Br)c1**

{"ion_formed": "CC(=O)[CH-]Oc1cccc(Br)c1", "atom": "C", "deprotonation_enthalpy_kj_per_mol": 1479}
{"ion_formed": "[CH2-]C(=O)COc1cccc(Br)c1", "atom": "C", "deprotonation_enthalpy_kj_per_mol": 1489}

**CC(=O)COc1cccc(C#N)c1**

{"ion_formed": "CC(=O)[CH-]Oc1cccc(C#N)c1", "atom": "C", "deprotonation_enthalpy_kj_per_mol": 1459}
{"ion_formed": "[CH2-]C(=O)COc1cccc(C#N)c1", "atom": "C", "deprotonation_enthalpy_kj_per_mol": 1472}

**CC(=O)COc1cccc(C(=O)O)c1**

{"ion_formed": "CC(=O)COc1cccc(C(=O)[O-])c1", "atom": "O", "deprotonation_enthalpy_kj_per_mol": 1408}
{"ion_formed": "CC(=O)[CH-]Oc1cccc(C(=O)O)c1", "atom": "C", "deprotonation_enthalpy_kj_per_mol": 1454}
{"ion_formed": "[CH2-]C(=O)COc1cccc(C(=O)O)c1", "atom": "C", "deprotonation_enthalpy_kj_per_mol": 1488}